Geometry (computed, gas phase, Å, at the energy minimum)

27
C11H15N
C -2.2104 -2.0463 0.8061
N -2.9839 -0.4863 -3.3065
C 2.9261 0.6258 0.7836
C -2.4457 -0.4409 -2.2838
C -0.7319 1.2813 2.1318
C 2.8880 -0.1980 -0.4768
H 3.6451 -0.0191 -1.2245
H 2.5679 -1.2268 -0.3902
C 1.8545 0.8636 -0.2356
H -0.4070 1.1185 -1.7929
H -2.7181 -1.2914 1.3917
C -0.3219 0.1862 -1.2300
H 0.4741 -0.4826 0.6514
H -2.1471 -3.0422 1.2197
H -1.2076 2.0723 2.6935
H 3.7094 1.3604 0.8861
H -0.3496 2.4713 0.4541
H 0.2502 -0.5086 -1.8485
H 1.9438 1.7664 -0.8281
H -2.2875 0.2802 -0.3424
C -1.7307 -0.3882 -1.0021
H -1.1865 -2.5268 -0.9627
H 2.6281 0.1467 1.7050
C 0.4349 0.4464 0.0740
C -0.2545 1.4871 0.9052
C -1.6887 -1.7600 -0.3834
H -0.6509 0.3111 2.6052

Structure: C=C[C@H](C#N)C[C@H](C=C)C1CC1